Heats of reaction, calculated (gas phase, 298.15 K, machine-learned potential, ±3 kJ/mol):

reaction: reaction enthalpy (kJ/mol), ΔG (kJ/mol)
NC(=O)c1ccnc(N)c1 -> N#Cc1ccnc(N)c1 + O: 77, 30
N#Cc1ccnc(N)c1[N+](=O)[O-] + O -> N#Cc1ccnc(N)c1 + O[N+](=O)[O-]: 101, 95
N#Cc1ccnc(N)c1Cl + Cl -> N#Cc1ccnc(N)c1 + ClCl: 117, 114
N#Cc1cc(N)nc(Cl)c1 + Cl -> N#Cc1ccnc(N)c1 + ClCl: 125, 123
N#Cc1cc(N)ncc1[N+](=O)[O-] + O -> N#Cc1ccnc(N)c1 + O[N+](=O)[O-]: 100, 95
C#N + Cc1ccnc(N)c1 -> N#Cc1ccnc(N)c1 + C: -28, -24
N#Cc1ccc(CC(O)(B(O)O)C(N)=O)cc1 -> N#Cc1ccc(CC(O)(C#N)B(O)O)cc1 + O: 117, 65
N#Cc1ccc(C(Cl)C(O)(C#N)B(O)O)cc1 + Cl -> N#Cc1ccc(CC(O)(C#N)B(O)O)cc1 + ClCl: 119, 115
C#N + CC(O)(Cc1ccc(C#N)cc1)B(O)O -> N#Cc1ccc(CC(O)(C#N)B(O)O)cc1 + C: -19, -17
N#Cc1ccc(CC(O)(C#N)B(O)O)c(Cl)c1 + Cl -> N#Cc1ccc(CC(O)(C#N)B(O)O)cc1 + ClCl: 121, 117
CC#N + N#Cc1ccc(CC(O)B(O)O)cc1 -> N#Cc1ccc(CC(O)(C#N)B(O)O)cc1 + C: 3, 10
N#CC(O)(Cc1ccc(C(N)=O)cc1)B(O)O -> N#Cc1ccc(CC(O)(C#N)B(O)O)cc1 + O: 69, 21
N#Cc1ccc(CC(O)(C#N)B(O)O)cc1[N+](=O)[O-] + O -> N#Cc1ccc(CC(O)(C#N)B(O)O)cc1 + O[N+](=O)[O-]: 102, 94
N#Cc1ccc(CC(O)(C#N)B(O)O)c([N+](=O)[O-])c1 + O -> N#Cc1ccc(CC(O)(C#N)B(O)O)cc1 + O[N+](=O)[O-]: 110, 101
CC(C)(C)c1cc(Cl)c(O)s1 + Cl -> CC(C)(C)c1ccc(O)s1 + ClCl: 124, 121
CC(C)(C)c1sc(O)cc1Cl + Cl -> CC(C)(C)c1ccc(O)s1 + ClCl: 113, 110
CC(C)(C)c1cc([N+](=O)[O-])c(O)s1 + O -> CC(C)(C)c1ccc(O)s1 + O[N+](=O)[O-]: 155, 145
CC(C)(CCl)c1ccc(O)s1 + Cl -> CC(C)(C)c1ccc(O)s1 + ClCl: 120, 117
CC(C)C + Cc1ccc(O)s1 -> CC(C)(C)c1ccc(O)s1 + C: -20, -9
CC + CC(C)c1ccc(O)s1 -> CC(C)(C)c1ccc(O)s1 + C: -20, -14
CC(C)(C)c1sc(O)cc1[N+](=O)[O-] + O -> CC(C)(C)c1ccc(O)s1 + O[N+](=O)[O-]: 108, 99